Electron affinities of radicals, computed (isolated molecules, 298.15 K, ±3 kJ/mol)

radical                                         anion                                            electron affinity (kJ/mol)
CC(C)OC(=O)c1ccccc1[NH]                         CC(C)OC(=O)c1ccccc1[NH-]                         207.5
CC(C)OC(=O)[CH]Sc1nc2ccc(NN)nc2cc1NOC#N         CC(C)OC(=O)[CH-]Sc1nc2ccc(NN)nc2cc1NOC#N         226.0
CC(C)OB(OCC[O])C1(F)CCCC(C(=O)O)C1[N+](=O)[O-]  CC(C)OB(OCC[O-])C1(F)CCCC(C(=O)O)C1[N+](=O)[O-]  228.3
CC(C)OB(OCCO)C1(F)CCC[C](C(=O)O)C1[N+](=O)[O-]  CC(C)OB(OCCO)C1(F)CCC[C-](C(=O)O)C1[N+](=O)[O-]  237.1
CC(C)OC(=O)CSc1nc2ccc([N]N)nc2cc1NOC#N          CC(C)OC(=O)CSc1nc2ccc([N-]N)nc2cc1NOC#N          239.5
CC(C)OC(=O)CSc1nc2ccc(NN)nc2cc1[N]OC#N          CC(C)OC(=O)CSc1nc2ccc(NN)nc2cc1[N-]OC#N          305.4
CC(C)OB(OCCO)C1(F)CCCC(C([O])=O)C1[N+](=O)[O-]  CC(C)OB(OCCO)C1(F)CCCC(C(=O)[O-])C1[N+](=O)[O-]  384.9